**Calculated conformers (isolated molecules, atoms numbered as in the SMILES, hydrogens last, from a machine-learned potential, ±0.1 kcal/mol)**

**NC[SiH2]B(O)O**

conformer,shape,relative energy (kcal/mol)
1,H7-N1-C2-Si3 173°; N1-C2-Si3-B4 -49°; C2-Si3-B4-O5 -157°; Si3-B4-O5-H13 1°; Si3-B4-O6-H14 1°; hydrogen bond O6-H···N1 1.93 Å,0.00
2,H7-N1-C2-Si3 175°; N1-C2-Si3-B4 48°; C2-Si3-B4-O5 -164°; Si3-B4-O5-H13 2°; Si3-B4-O6-H14 179°,3.37
3,H7-N1-C2-Si3 -61°; N1-C2-Si3-B4 -59°; C2-Si3-B4-O5 -155°; Si3-B4-O5-H13 1°; Si3-B4-O6-H14 -180°,4.18
4,H7-N1-C2-Si3 179°; N1-C2-Si3-B4 57°; C2-Si3-B4-O5 -146°; Si3-B4-O5-H13 -179°; Si3-B4-O6-H14 3°,5.47

**NC[SiH2]Br**

conformer,shape,relative energy (kcal/mol)
1,H5-N1-C2-Si3 -62°; N1-C2-Si3-Br4 58°,0.00
2,H5-N1-C2-Si3 166°; N1-C2-Si3-Br4 172°,0.41
3,H5-N1-C2-Si3 -59°; N1-C2-Si3-Br4 -57°,0.75
4,H5-N1-C2-Si3 60°; N1-C2-Si3-Br4 179°,1.00
5,H5-N1-C2-Si3 64°; N1-C2-Si3-Br4 68°,1.41

**NC[SiH2]CC=O**

conformer,shape,relative energy (kcal/mol)
1,H7-N1-C2-Si3 -171°; N1-C2-Si3-C4 -64°; C2-Si3-C4-C5 64°; Si3-C4-C5-O6 -94°; hydrogen bond N1-H···O6 2.29 Å,0.00
2,H7-N1-C2-Si3 -177°; N1-C2-Si3-C4 53°; C2-Si3-C4-C5 47°; Si3-C4-C5-O6 94°,0.69
3,H7-N1-C2-Si3 67°; N1-C2-Si3-C4 64°; C2-Si3-C4-C5 -169°; Si3-C4-C5-O6 -99°,0.88
4,H7-N1-C2-Si3 60°; N1-C2-Si3-C4 -65°; C2-Si3-C4-C5 70°; Si3-C4-C5-O6 -91°,1.20
5,H7-N1-C2-Si3 174°; N1-C2-Si3-C4 174°; C2-Si3-C4-C5 62°; Si3-C4-C5-O6 -89°,1.21

**NC[SiH2]CS**

conformer,shape,relative energy (kcal/mol)
1,H6-N1-C2-Si3 177°; N1-C2-Si3-C4 67°; C2-Si3-C4-S5 -63°; Si3-C4-S5-H14 41°,0.00
2,H6-N1-C2-Si3 74°; N1-C2-Si3-C4 -43°; C2-Si3-C4-S5 -53°; Si3-C4-S5-H14 -43°,0.04
3,H6-N1-C2-Si3 -172°; N1-C2-Si3-C4 65°; C2-Si3-C4-S5 68°; Si3-C4-S5-H14 53°,0.14
4,H6-N1-C2-Si3 66°; N1-C2-Si3-C4 61°; C2-Si3-C4-S5 178°; Si3-C4-S5-H14 -49°,0.77
5,H6-N1-C2-Si3 173°; N1-C2-Si3-C4 -63°; C2-Si3-C4-S5 -72°; Si3-C4-S5-H14 164°,0.94

**NC[SiH2]Cc1ccccc1**

conformer,shape,relative energy (kcal/mol)
1,H11-N1-C2-Si3 -64°; N1-C2-Si3-C4 -60°; C2-Si3-C4-C5 -58°; Si3-C4-C5-C6 88°,0.00
2,H11-N1-C2-Si3 -73°; N1-C2-Si3-C4 51°; C2-Si3-C4-C5 49°; Si3-C4-C5-C6 69°,0.89
3,H11-N1-C2-Si3 63°; N1-C2-Si3-C4 -78°; C2-Si3-C4-C5 48°; Si3-C4-C5-C6 78°,0.96
4,H11-N1-C2-Si3 177°; N1-C2-Si3-C4 -64°; C2-Si3-C4-C5 179°; Si3-C4-C5-C6 -88°,1.25
5,H11-N1-C2-Si3 64°; N1-C2-Si3-C4 -171°; C2-Si3-C4-C5 -56°; Si3-C4-C5-C6 96°,1.41

**NC[SiH2]Cc1ccco1**

conformer,shape,relative energy (kcal/mol)
1,H10-N1-C2-Si3 168°; N1-C2-Si3-C4 52°; C2-Si3-C4-C5 52°; Si3-C4-C5-C6 94°,0.00
2,H10-N1-C2-Si3 67°; N1-C2-Si3-C4 59°; C2-Si3-C4-C5 59°; Si3-C4-C5-C6 -94°,0.44
3,H10-N1-C2-Si3 74°; N1-C2-Si3-C4 -47°; C2-Si3-C4-C5 -44°; Si3-C4-C5-C6 120°,0.48
4,H10-N1-C2-Si3 172°; N1-C2-Si3-C4 -65°; C2-Si3-C4-C5 -75°; Si3-C4-C5-C6 -116°,0.88
5,H10-N1-C2-Si3 176°; N1-C2-Si3-C4 -62°; C2-Si3-C4-C5 177°; Si3-C4-C5-C6 -112°,1.24